Bonds broken and formed, calculated (isolated molecules, 298.15 K, bond dissociation enthalpies in kJ/mol, ±2 kJ/mol):

CC(=O)CCCN(C)C + Br -> CN(C)CCCBr + CC=O: ΔH 48 kJ/mol
  broken: C-C in CC(=O)CCCN(C)C 357, Br-H in Br 365
  formed: C-Br in CN(C)CCCBr 301, C-H in CC=O 373